Bond lengths and angles, calculated (isolated molecules, atoms numbered as in the SMILES, hydrogens last):

CC[C@H]1CS[C@H](O)C[C@@H](C(F)(F)F)[C@H]([Si](C)(C)C)C1:

bond: length (Å)
C1-C2: 1.522
C2-C3: 1.533
C3-C4: 1.538
C4-S5: 1.823
S5-C6: 1.834
C6-O7: 1.406
C6-C8: 1.523
C8-C9: 1.524
C9-C10: 1.507
C10-F11: 1.343
C10-F12: 1.342
C10-F13: 1.339
C9-C14: 1.544
C14-Si15: 1.906
Si15-C16: 1.870
Si15-C17: 1.866
Si15-C18: 1.875
C14-C19: 1.536
C19-C3: 1.540

angle: value (degrees)
C1-C2-C3: 114.0
C2-C3-C4: 110.3
C2-C3-C19: 108.5
C4-C3-C19: 113.7
C3-C4-S5: 117.5
C4-S5-C6: 104.2
S5-C6-O7: 108.1
S5-C6-C8: 114.8
O7-C6-C8: 106.1
C6-C8-C9: 112.3
C8-C9-C10: 111.1
C8-C9-C14: 113.1
C10-C9-C14: 115.0
C9-C10-F11: 113.6

CC[C@H]1CS[C@H](O)C[C@@H](C(F)(F)F)[C@@H]([Si](C)(C)C)C1:

bond: length (Å)
C1-C2: 1.523
C2-C3: 1.529
C3-C4: 1.529
C4-S5: 1.812
S5-C6: 1.831
C6-O7: 1.410
C6-C8: 1.527
C8-C9: 1.538
C9-C10: 1.515
C10-F11: 1.342
C10-F12: 1.341
C10-F13: 1.342
C9-C14: 1.541
C14-Si15: 1.902
Si15-C16: 1.869
Si15-C17: 1.869
Si15-C18: 1.876
C14-C19: 1.544
C19-C3: 1.529

angle: value (degrees)
C1-C2-C3: 114.1
C2-C3-C4: 110.5
C2-C3-C19: 111.2
C4-C3-C19: 112.4
C3-C4-S5: 116.4
C4-S5-C6: 106.0
S5-C6-O7: 113.5
S5-C6-C8: 118.6
O7-C6-C8: 108.7
C6-C8-C9: 117.4
C8-C9-C10: 107.5
C8-C9-C14: 115.0
C10-C9-C14: 113.6
C9-C10-F11: 111.9

CC[C@H]1CS[C@@H]1O[C@H]1CCO[C@H](C[C@H]2CCNC2)O[C@H](N(C)C)C1:

bond: length (Å)
C1-C2: 1.523
C2-C3: 1.517
C3-C4: 1.537
C4-S5: 1.832
S5-C6: 1.863
C6-O7: 1.385
O7-C8: 1.437
C8-C9: 1.528
C9-C10: 1.523
C10-O11: 1.426
O11-C12: 1.406
C12-C13: 1.517
C13-C14: 1.524
C14-C15: 1.548
C15-C16: 1.541
C16-N17: 1.466
N17-C18: 1.460
C12-O19: 1.406
O19-C20: 1.445
C20-N21: 1.437
N21-C22: 1.456
N21-C23: 1.454
C20-C24: 1.518
C6-C3: 1.540
C24-C8: 1.519
C18-C14: 1.543

angle: value (degrees)
C1-C2-C3: 112.4
C2-C3-C4: 117.0
C2-C3-C6: 116.0
C4-C3-C6: 95.6
C3-C4-S5: 92.4
C4-S5-C6: 76.2
S5-C6-O7: 119.2
S5-C6-C3: 91.1
O7-C6-C3: 119.9
C6-O7-C8: 116.5
O7-C8-C9: 108.6
O7-C8-C24: 105.6
C9-C8-C24: 116.0
C8-C9-C10: 115.5

CC[C@H]1CS[C@]2(CN)CCCC[C@H]2[C@H]1OC:

bond: length (Å)
C1-C2: 1.524
C2-C3: 1.529
C3-C4: 1.523
C4-S5: 1.807
S5-C6: 1.829
C6-C7: 1.537
C7-N8: 1.463
C6-C9: 1.536
C9-C10: 1.525
C10-C11: 1.525
C11-C12: 1.526
C12-C13: 1.531
C13-C14: 1.531
C14-O15: 1.428
O15-C16: 1.410
C14-C3: 1.531
C13-C6: 1.544

angle: value (degrees)
C1-C2-C3: 113.9
C2-C3-C4: 110.4
C2-C3-C14: 112.3
C4-C3-C14: 111.1
C3-C4-S5: 112.7
C4-S5-C6: 99.3
S5-C6-C7: 109.0
S5-C6-C9: 105.6
S5-C6-C13: 109.2
C7-C6-C9: 111.2
C7-C6-C13: 113.8
C9-C6-C13: 107.7
C6-C7-N8: 110.9
C6-C9-C10: 111.5